# Conformers (computed, isolated molecules, atoms numbered as in the SMILES, hydrogens last, ±0.4 kJ/mol)

## c1cc(OCNC[C@@H]2CC[C@@H]3[C@@H]4CCO[C@@H]4S[C@@H]3C2)cnn1

{"conformer": "1", "shape": "C2-C3-O4-C5 166°; C3-O4-C5-N6 -91°; O4-C5-N6-C7 74°; C5-N6-C7-C8 -116°; N6-C7-C8-C9 -176°; C7 on C8 equatorial; C12 on C11 axial; S17 on C18 equatorial", "energy_above_the_lowest_kj_per_mol": 0.0}
{"conformer": "2", "shape": "C2-C3-O4-C5 8°; C3-O4-C5-N6 66°; O4-C5-N6-C7 -172°; C5-N6-C7-C8 152°; N6-C7-C8-C9 57°; C7 on C8 equatorial; C12 on C11 axial; S17 on C18 equatorial", "energy_above_the_lowest_kj_per_mol": 0.5}
{"conformer": "3", "shape": "C2-C3-O4-C5 -134°; C3-O4-C5-N6 106°; O4-C5-N6-C7 -61°; C5-N6-C7-C8 179°; N6-C7-C8-C9 -66°; C7 on C8 axial; C12 on C11 equatorial; S17 on C18 axial", "energy_above_the_lowest_kj_per_mol": 3.1}
{"conformer": "4", "shape": "C2-C3-O4-C5 19°; C3-O4-C5-N6 65°; O4-C5-N6-C7 60°; C5-N6-C7-C8 -82°; N6-C7-C8-C9 -57°", "energy_above_the_lowest_kj_per_mol": 6.1}
{"conformer": "5", "shape": "C2-C3-O4-C5 -178°; C3-O4-C5-N6 176°; O4-C5-N6-C7 -59°; C5-N6-C7-C8 -63°; N6-C7-C8-C9 -52°", "energy_above_the_lowest_kj_per_mol": 15.2}

## c1cc(OCNC[C@@H]2CC[C@@H]3[C@@H]4CCO[C@H]4S[C@H]3C2)cnn1

{"conformer": "1", "shape": "C2-C3-O4-C5 -178°; C3-O4-C5-N6 -179°; O4-C5-N6-C7 63°; C5-N6-C7-C8 172°; N6-C7-C8-C9 -174°; C7 on C8 axial; C12 on C11 equatorial; S17 on C18 equatorial", "energy_above_the_lowest_kj_per_mol": 0.0}
{"conformer": "2", "shape": "C2-C3-O4-C5 -179°; C3-O4-C5-N6 176°; O4-C5-N6-C7 -60°; C5-N6-C7-C8 -70°; N6-C7-C8-C9 -58°; C7 on C8 axial; C12 on C11 equatorial; S17 on C18 equatorial", "energy_above_the_lowest_kj_per_mol": 1.7}
{"conformer": "3", "shape": "C2-C3-O4-C5 1°; C3-O4-C5-N6 -179°; O4-C5-N6-C7 63°; C5-N6-C7-C8 176°; N6-C7-C8-C9 -175°", "energy_above_the_lowest_kj_per_mol": 6.4}
{"conformer": "4", "shape": "C2-C3-O4-C5 0°; C3-O4-C5-N6 178°; O4-C5-N6-C7 -63°; C5-N6-C7-C8 -178°; N6-C7-C8-C9 -179°", "energy_above_the_lowest_kj_per_mol": 6.6}
{"conformer": "5", "shape": "C2-C3-O4-C5 1°; C3-O4-C5-N6 70°; O4-C5-N6-C7 68°; C5-N6-C7-C8 55°; N6-C7-C8-C9 177°; C7 on C8 axial; C12 on C11 equatorial; S17 on C18 equatorial", "energy_above_the_lowest_kj_per_mol": 7.3}

## CN(C)[C@@H]1C[C@@H](/C=C/C(F)(F)F)NCCO1

{"conformer": "1", "shape": "C1-N2-C4-C5 71°; C5-C6-C7-C8 -113°; C7-C8-C9-F10 0°", "energy_above_the_lowest_kj_per_mol": 0.0}
{"conformer": "2", "shape": "C1-N2-C4-C5 -171°; C5-C6-C7-C8 129°; C7-C8-C9-F10 117°", "energy_above_the_lowest_kj_per_mol": 2.8}
{"conformer": "3", "shape": "C1-N2-C4-C5 72°; C5-C6-C7-C8 0°; C7-C8-C9-F10 122°", "energy_above_the_lowest_kj_per_mol": 4.1}
{"conformer": "4", "shape": "C1-N2-C4-C5 -163°; C5-C6-C7-C8 -4°; C7-C8-C9-F10 -122°", "energy_above_the_lowest_kj_per_mol": 6.7}
{"conformer": "5", "shape": "C1-N2-C4-C5 -55°; C5-C6-C7-C8 -114°; C7-C8-C9-F10 122°", "energy_above_the_lowest_kj_per_mol": 7.0}

## CN(C)[C@@H]1C[C@@H](/C=C\C(F)(F)F)NCCO1

{"conformer": "1", "shape": "C1-N2-C4-C5 71°; C5-C6-C7-C8 -106°; C7-C8-C9-F10 -65°", "energy_above_the_lowest_kj_per_mol": 0.0}
{"conformer": "2", "shape": "C1-N2-C4-C5 -176°; C5-C6-C7-C8 -115°; C7-C8-C9-F10 178°", "energy_above_the_lowest_kj_per_mol": 6.7}
{"conformer": "3", "shape": "C1-N2-C4-C5 -176°; C5-C6-C7-C8 -104°; C7-C8-C9-F10 52°", "energy_above_the_lowest_kj_per_mol": 6.9}
{"conformer": "4", "shape": "C1-N2-C4-C5 -176°; C5-C6-C7-C8 -109°; C7-C8-C9-F10 176°", "energy_above_the_lowest_kj_per_mol": 9.2}
{"conformer": "5", "shape": "C1-N2-C4-C5 -55°; C5-C6-C7-C8 -132°; C7-C8-C9-F10 -171°", "energy_above_the_lowest_kj_per_mol": 9.8}

## CN(C)[C@@H]1C[C@H](/C=C/C(F)(F)F)NCCO1

{"conformer": "1", "shape": "C1-N2-C4-C5 -177°; C5-C6-C7-C8 -132°; C7-C8-C9-F10 119°", "energy_above_the_lowest_kj_per_mol": 0.0}
{"conformer": "2", "shape": "C1-N2-C4-C5 -55°; C5-C6-C7-C8 118°; C7-C8-C9-F10 0°", "energy_above_the_lowest_kj_per_mol": 0.8}
{"conformer": "3", "shape": "C1-N2-C4-C5 -164°; C5-C6-C7-C8 117°; C7-C8-C9-F10 -1°", "energy_above_the_lowest_kj_per_mol": 2.5}
{"conformer": "4", "shape": "C1-N2-C4-C5 -174°; C5-C6-C7-C8 1°; C7-C8-C9-F10 120°", "energy_above_the_lowest_kj_per_mol": 4.4}
{"conformer": "5", "shape": "C1-N2-C4-C5 -177°; C5-C6-C7-C8 111°; C7-C8-C9-F10 122°", "energy_above_the_lowest_kj_per_mol": 6.5}

## CN(C)[C@@H]1C[C@H](/C=C\C(F)(F)F)NCCO1

{"conformer": "1", "shape": "C1-N2-C4-C5 -176°; C5-C6-C7-C8 118°; C7-C8-C9-F10 179°", "energy_above_the_lowest_kj_per_mol": 0.0}
{"conformer": "2", "shape": "C1-N2-C4-C5 -173°; C5-C6-C7-C8 113°; C7-C8-C9-F10 -175°", "energy_above_the_lowest_kj_per_mol": 1.0}
{"conformer": "3", "shape": "C1-N2-C4-C5 61°; C5-C6-C7-C8 126°; C7-C8-C9-F10 54°", "energy_above_the_lowest_kj_per_mol": 3.2}
{"conformer": "4", "shape": "C1-N2-C4-C5 60°; C5-C6-C7-C8 106°; C7-C8-C9-F10 66°", "energy_above_the_lowest_kj_per_mol": 3.2}
{"conformer": "5", "shape": "C1-N2-C4-C5 62°; C5-C6-C7-C8 112°; C7-C8-C9-F10 63°", "energy_above_the_lowest_kj_per_mol": 5.7}